Bond strengths, calculated (gas phase, 298.15 K, some bonds left out, machine-learned potential, ±0.5 kcal/mol)

CS(=O)(=O)C1CC(=O)NC1=O:

bond: radicals formed; bond dissociation enthalpy (kcal/mol)
N-H: CS(=O)(=O)C1CC(=O)[N]C1=O + [H] (hydrogen atom); 123.9
C-H: [CH2]S(=O)(=O)C1CC(=O)NC1=O + [H] (hydrogen atom); 104.7
C-H: CS(=O)(=O)[C]1CC(=O)NC1=O + [H] (hydrogen atom); 97.0
C-H: CS(=O)(=O)C1[CH]C(=O)NC1=O + [H] (hydrogen atom); 96.2
C-S: [CH3] (methyl radical) + O=C1CC([S](=O)=O)C(=O)N1; 75.0
C-S: C[S](=O)=O + O=C1[CH]CC(=O)N1; 64.3

CS(=O)C1C(=O)NC(=O)C1C(F)F:

N-H: CS(=O)C1C(=O)[N]C(=O)C1C(F)F + [H] (hydrogen atom); 123.5
C-F: CS(=O)C1C(=O)NC(=O)C1[CH]F + [F] (fluorine atom); 121.5
C-H: CS(=O)C1C(=O)NC(=O)C1[C](F)F + [H] (hydrogen atom); 104.2
C-H: [CH2]S(=O)C1C(=O)NC(=O)C1C(F)F + [H] (hydrogen atom); 102.2
C-H: CS(=O)C1[C](C(F)F)C(=O)NC1=O + [H] (hydrogen atom); 96.3
C-H: CS(=O)[C]1C(=O)NC(=O)C1C(F)F + [H] (hydrogen atom); 95.5
C-C: CS(=O)C1[CH]C(=O)NC1=O + F[CH]F; 88.9
C-S: [CH3] (methyl radical) + O=[S]C1C(=O)NC(=O)C1C(F)F; 56.2
C-S: C[S]=O + O=C1[CH]C(C(F)F)C(=O)N1; 48.9

CSC1C(=O)NC(=O)C1C(=O)O:

O-H: CSC1C(=O)NC(=O)C1C([O])=O + [H] (hydrogen atom); 112.0
C-O: CSC1C(=O)NC(=O)C1[C]=O + [OH] (hydroxyl radical); 110.8
C-H: [CH2]SC1C(=O)NC(=O)C1C(=O)O + [H] (hydrogen atom); 95.6
C-H: CSC1[C](C(=O)O)C(=O)NC1=O + [H] (hydrogen atom); 89.6
C-H: CS[C]1C(=O)NC(=O)C1C(=O)O + [H] (hydrogen atom); 85.7
C-C: CSC1[CH]C(=O)NC1=O + O=[C]O; 84.5
C-S: [CH3] (methyl radical) + O=C1NC(=O)C(C(=O)O)C1[S]; 76.7
C-S: C[S] + O=C1[CH]C(C(=O)O)C(=O)N1; 67.7

CSC1C(=O)NC(=O)C1Cl:

C-H: [CH2]SC1C(=O)NC(=O)C1Cl + [H] (hydrogen atom); 95.6
C-H: CSC1[C](Cl)C(=O)NC1=O + [H] (hydrogen atom); 89.5
C-H: CS[C]1C(=O)NC(=O)C1Cl + [H] (hydrogen atom); 83.3
C-S: [CH3] (methyl radical) + O=C1NC(=O)C(Cl)C1[S]; 76.6
C-Cl: CSC1[CH]C(=O)NC1=O + [Cl] (chlorine atom); 74.3
C-S: C[S] + O=C1[CH]C(Cl)C(=O)N1; 67.4

CSC1C(=O)NC(=O)C1O:

O-H: CSC1C(=O)NC(=O)C1[O] + [H] (hydrogen atom); 108.0
C-H: [CH2]SC1C(=O)NC(=O)C1O + [H] (hydrogen atom); 94.7
C-O: CSC1[CH]C(=O)NC1=O + [OH] (hydroxyl radical); 87.7
C-H: CS[C]1C(=O)NC(=O)C1O + [H] (hydrogen atom); 84.0
C-H: CSC1[C](O)C(=O)NC1=O + [H] (hydrogen atom); 83.4
C-S: [CH3] (methyl radical) + O=C1NC(=O)C([S])C1O; 75.9
C-S: C[S] + O=C1[CH]C(O)C(=O)N1; 68.0

CSC1CC(=O)NC1=O:

C-H: CSC1[CH]C(=O)NC1=O + [H] (hydrogen atom); 95.3
C-H: [CH2]SC1CC(=O)NC1=O + [H] (hydrogen atom); 95.2
C-H: CS[C]1CC(=O)NC1=O + [H] (hydrogen atom); 83.8
C-S: [CH3] (methyl radical) + O=C1CC([S])C(=O)N1; 76.8
C-S: C[S] + O=C1[CH]CC(=O)N1; 66.7